# Computed heats of reaction (gas phase, 298.15 K, from a machine-learned potential, ±0.03 eV)

| reaction | heat of reaction (eV) | Gibbs energy of reaction (eV) |
| --- | --- | --- |
| CN(C)CCCCC(C)(C)C + methane, C ⇌ ethane, CC + CC(C)CCCCN(C)C | 0.221 | 0.182 |
| O=C(CCF)OP(=O)(O)O + water, O ⇌ O=C(O)CCF + phosphoric acid, O=P(O)(O)O | -0.183 | -0.266 |
| CC(C)(C)C1CC(=O)N(CN)C1 + chlorine, ClCl ⇌ CC(C)(C)C1CC(=O)N(C(N)Cl)C1 + hydrogen chloride, Cl | -1.483 | -1.426 |
| O=CC(O)C1CCCNCS1 + hydrogen peroxide, OO ⇌ O=C(O)C(O)C1CCCNCS1 + water, O | -3.730 | -3.680 |
| CC(=O)OC1CCCC(C#N)C1 + chlorine, ClCl ⇌ N#CC1CCCC(OC(=O)CCl)C1 + hydrogen chloride, Cl | -0.970 | -0.917 |
| NCC1CCN(c2ccccc2)CC1 + nitric acid, O[N+](=O)[O-] ⇌ NCC1CCN(c2cccc([N+](=O)[O-])c2)CC1 + water, O | -1.568 | -1.485 |
| CN(C)c1cccc(B(O)O)c1N(C)CP(C)C1CCCC1 + chlorine, ClCl ⇌ CN(C)c1cccc(B(O)O)c1N(C)CP(CCl)C1CCCC1 + hydrogen chloride, Cl | -0.917 | -0.915 |
| CSN1CCOC(F)C1 + chlorine, ClCl ⇌ CSN1CCOC(F)C1Cl + hydrogen chloride, Cl | -1.262 | -1.226 |
| COc1ccc(-c2cccc(C)c2)cc1 + chlorine, ClCl ⇌ COc1ccc(-c2cccc(CCl)c2)cc1 + hydrogen chloride, Cl | -1.188 | -1.138 |
| CS(=O)(=O)c1c[nH]c2cc(Cl)ccc12 + chlorine, ClCl ⇌ CS(=O)(=O)c1c[nH]c2cc(Cl)c(Cl)cc12 + hydrogen chloride, Cl | -1.140 | -1.112 |
| SC1CCN(S)CC1 + chlorine, ClCl ⇌ SC1CCN(S)C(Cl)C1 + hydrogen chloride, Cl | -1.518 | -1.486 |